# Electron affinities of radicals, calculated (isolated molecules, 298.15 K, ±0.03 eV)

radical: anion; electron affinity (eV)
- CCC1(N[O])N(C(=O)NCO)C1(C)N(C)C(C)=O: CCC1(N[O-])N(C(=O)NCO)C1(C)N(C)C(C)=O; 1.608
- CCC1(NO)N(C(=O)[N]CO)C1(C)N(C)C(C)=O: CCC1(NO)N(C(=O)[N-]CO)C1(C)N(C)C(C)=O; 3.592
- CCC1(NO)N(C(=O)NC[O])C1(C)N(C)C(C)=O: CCC1(NO)N(C(=O)NC[O-])C1(C)N(C)C(C)=O; 2.694
- [CH2]C(=O)N(C)C1(C)N(C(=O)NCO)C1(CC)NO: [CH2-]C(=O)N(C)C1(C)N(C(=O)NCO)C1(CC)NO; 2.309